## Calculated effects of one substituent (gas phase, 298.15 K, from a machine-learned potential, ±2 kJ/mol)

### Bond dissociation enthalpy

substituent: molecule | product | bond dissociation enthalpy (kJ/mol)
propargyl: C#CCc1cccc(CCN)c1 | C#CCc1c[c]ccc1 + [CH2]CN | 433.0
H: NCCc1ccccc1 | [CH2]CN + [c]1ccccc1 | 433.9
aminomethyl: NCCc1cccc(CN)c1 | [CH2]CN + NCc1c[c]ccc1 | 434.0
isopropyl: CC(C)c1cccc(CCN)c1 | CC(C)c1c[c]ccc1 + [CH2]CN | 434.1
4-aminophenyl: NCCc1cccc(-c2ccc(N)cc2)c1 | [CH2]CN + Nc1ccc(-c2c[c]ccc2)cc1 | 434.3
4-fluorophenyl: NCCc1cccc(-c2ccc(F)cc2)c1 | [CH2]CN + Fc1ccc(-c2c[c]ccc2)cc1 | 435.0
mercapto: NCCc1cccc(S)c1 | [CH2]CN + Sc1c[c]ccc1 | 435.2
bromo: NCCc1cccc(Br)c1 | [CH2]CN + Brc1c[c]ccc1 | 435.8
chloro: NCCc1cccc(Cl)c1 | [CH2]CN + Clc1c[c]ccc1 | 435.9
formyl: NCCc1cccc(C=O)c1 | [CH2]CN + O=Cc1c[c]ccc1 | 436.2
methoxycarbonyl: COC(=O)c1cccc(CCN)c1 | COC(=O)c1c[c]ccc1 + [CH2]CN | 436.2
dimethoxyphosphoryl: COP(=O)(OC)c1cccc(CCN)c1 | COP(=O)(OC)c1c[c]ccc1 + [CH2]CN | 436.3
carbamoyl: NCCc1cccc(C(N)=O)c1 | [CH2]CN + NC(=O)c1c[c]ccc1 | 436.8
nitro: NCCc1cccc([N+](=O)[O-])c1 | [CH2]CN + O=[N+]([O-])c1c[c]ccc1 | 439.3

mercapto: FC(F)(F)c1ccc(CCS)cc1 | FC(F)(F)c1ccc(C[CH]S)cc1 + [H] | 393.3
hydroxy: OCCc1ccc(C(F)(F)F)cc1 | O[CH]Cc1ccc(C(F)(F)F)cc1 + [H] | 399.6
nitro: O=[N+]([O-])CCc1ccc(C(F)(F)F)cc1 | O=[N+]([O-])[CH]Cc1ccc(C(F)(F)F)cc1 + [H] | 407.0
methylsulfinyl: CS(=O)CCc1ccc(C(F)(F)F)cc1 | CS(=O)[CH]Cc1ccc(C(F)(F)F)cc1 + [H] | 410.7
chloromethyl: FC(F)(F)c1ccc(CCCCl)cc1 | FC(F)(F)c1ccc(C[CH]CCl)cc1 + [H] | 413.2
difluoromethyl: FC(F)CCc1ccc(C(F)(F)F)cc1 | FC(F)[CH]Cc1ccc(C(F)(F)F)cc1 + [H] | 425.9
H: CCc1ccc(C(F)(F)F)cc1 | [CH2]Cc1ccc(C(F)(F)F)cc1 + [H] | 426.3

### Deprotonation enthalpy

substituent: molecule | product | deprotonation enthalpy (kJ/mol)
nitro: CSSC[N+](=O)[O-] | CSS[CH-][N+](=O)[O-] | 1417.6
formyl: CSSCC=O | CSS[CH-]C=O | 1431.8
carboxy: CSSCC(=O)O | CSS[CH-]C(=O)O | 1441.8
methylsulfonyl: CSSCS(C)(=O)=O | CSS[CH-]S(C)(=O)=O | 1445.0
cyano: CSSCC#N | CSS[CH-]C#N | 1448.0
acetyl: CSSCC(C)=O | CSS[CH-]C(C)=O | 1452.0
methoxycarbonyl: COC(=O)CSSC | COC(=O)[CH-]SSC | 1463.5
carbamoyl: CSSCC(N)=O | CSS[CH-]C(N)=O | 1465.3
methylsulfinyl: CSSCS(C)=O | CSS[CH-]S(C)=O | 1470.3